## Computed bond dissociation enthalpies of O=CCC(F)CO (isolated molecules, 298.15 K, ±0.4 kcal/mol)

bond: radicals formed | bond dissociation enthalpy (kcal/mol)
C-C: [CH]=O + [CH2]C(F)CO | 84.1
C-C: [CH2]C=O + OC[CH]F | 85.7
C-F: O=CC[CH]CO + [F] | 113.7
C-C: O=CC[CH]F + [CH2]O | 90.2
C-O: [CH2]C(F)CC=O + [OH] | 96.2
C-H: O=[C]CC(F)CO + [H] | 90.0
C-H: O=C[CH]C(F)CO + [H] | 93.2
C-H: O=CC[C](F)CO + [H] | 100.0
C-H: O=CCC(F)[CH]O + [H] | 96.7
O-H: [O]CC(F)CC=O + [H] | 106.6